## Calculated bonds broken and formed (gas phase, 298.15 K, bond dissociation enthalpies in kJ/mol, from a machine-learned potential, ±1.9 kJ/mol)

C=CNC(=O)NC + O → C=CNO + CNC=O; broken N-C in C=CNC(=O)NC 338, O-H in O 496; formed N-O in C=CNO 204, C-H in CNC=O 394; ΔH 834 - 598 = 236 kJ/mol